Computed bond lengths and angles (gas phase, atoms numbered as in the SMILES, hydrogens last):

OC(O)(CCl)Cc1ccccc1:

bond	length (Å)
O1-C2	1.401
C2-O3	1.401
C2-C4	1.522
C4-Cl5	1.782
C2-C6	1.534
C6-C7	1.504
C7:C8	1.395
C8:C9	1.392
C9:C10	1.389
C10:C11	1.392
C11:C12	1.389
C12:C7	1.396
O1-H13	0.964
O3-H14	0.963
C4-H15	1.085
C4-H16	1.086
C6-H17	1.090
C6-H18	1.090
C8-H19	1.082
C9-H20	1.081
C10-H21	1.081
C11-H22	1.081
C12-H23	1.081

angle	value (degrees)
O1-C2-O3	111.4
O1-C2-C4	111.6
O1-C2-C6	106.6
O3-C2-C4	106.2
O3-C2-C6	111.8
C4-C2-C6	109.3
C2-C4-Cl5	111.3
C2-C6-C7	112.2
C6-C7-C8	120.4
C6-C7-C12	120.8
C8-C7-C12	118.8
C7-C8-C9	120.8
C8-C9-C10	120.0
C9-C10-C11	119.7

OC(O)(CF)CC1CC1:

bond	length (Å)
O1-C2	1.405
C2-O3	1.405
C2-C4	1.517
C4-F5	1.386
C2-C6	1.523
C6-C7	1.505
C7-C8	1.499
C8-C9	1.504
C9-C7	1.510
O1-H10	0.962
O3-H11	0.963
C4-H12	1.088
C4-H13	1.088
C6-H14	1.091
C6-H15	1.092
C7-H16	1.081
C8-H17	1.080
C8-H18	1.079
C9-H19	1.080
C9-H20	1.080

angle	value (degrees)
O1-C2-O3	111.0
O1-C2-C4	106.0
O1-C2-C6	112.1
O3-C2-C4	110.1
O3-C2-C6	106.8
C4-C2-C6	111.0
C2-C4-F5	109.1
C2-C6-C7	112.3
C6-C7-C8	119.3
C6-C7-C9	119.8
C8-C7-C9	60.0
C7-C8-C9	60.4
C8-C9-C7	59.7

OC(O)(CF)CCl:

bond	length (Å)
O1-C2	1.397
C2-O3	1.396
C2-C4	1.521
C4-F5	1.382
C2-C6	1.522
C6-Cl7	1.777
O1-H8	0.963
O3-H9	0.964
C4-H10	1.088
C4-H11	1.089
C6-H12	1.085
C6-H13	1.086

angle	value (degrees)
O1-C2-O3	111.9
O1-C2-C4	110.5
O1-C2-C6	107.0
O3-C2-C4	106.3
O3-C2-C6	112.1
C4-C2-C6	109.0
C2-C4-F5	108.5
C2-C6-Cl7	110.9

OC(O)(CF)CS:

bond	length (Å)
O1-C2	1.390
C2-O3	1.415
C2-C4	1.518
C4-F5	1.380
C2-C6	1.522
C6-S7	1.807
O1-H8	0.967
O3-H9	0.961
C4-H10	1.090
C4-H11	1.088
C6-H12	1.087
C6-H13	1.087
S7-H14	1.338

angle	value (degrees)
O1-C2-O3	111.0
O1-C2-C4	107.4
O1-C2-C6	112.7
O3-C2-C4	107.7
O3-C2-C6	106.8
C4-C2-C6	111.2
C2-C4-F5	110.8
C2-C6-S7	112.5